## Enthalpies of homolysis, calculated (isolated molecules, 298.15 K, some bonds left out, from a machine-learned potential, ±0.5 kcal/mol)

### CCSc1oc(SCC(=O)O)c(OC)c1OC(C)N

bond: radicals formed | enthalpy of homolysis (kcal/mol)
- C-O: CCSc1oc(SC[C]=O)c(OC)c1OC(C)N + hydroxyl radical, [OH] | 107.8
- C-O: CCSc1[c]c(OC)c(SCC(=O)O)o1 + CC(N)[O] | 105.1
- C-O: CCSc1oc(SCC(=O)O)[c]c1OC(C)N + methoxy radical, C[O] | 103.9
- N-H: CCSc1oc(SCC(=O)O)c(OC)c1OC(C)[NH] + hydrogen atom, [H] | 103.3
- C-H: [CH2]C(N)Oc1c(SCC)oc(SCC(=O)O)c1OC + hydrogen atom, [H] | 103.3
- C-H: [CH2]CSc1oc(SCC(=O)O)c(OC)c1OC(C)N + hydrogen atom, [H] | 100.6
- C-H: [CH2]Oc1c(SCC(=O)O)oc(SCC)c1OC(C)N + hydrogen atom, [H] | 97.8
- C-H: CCSc1oc(SCC(=O)O)c(OC)c1O[C](C)N + hydrogen atom, [H] | 96.0
- C-S: CC[S] + COc1c(OC(C)N)[c]oc1SCC(=O)O | 95.4
- C-H: C[CH]Sc1oc(SCC(=O)O)c(OC)c1OC(C)N + hydrogen atom, [H] | 95.1
- C-S: CCSc1o[c]c(OC)c1OC(C)N + O=C(O)C[S] | 92.8
- C-N: C[CH]Oc1c(SCC)oc(SCC(=O)O)c1OC + amino radical, [NH2] | 90.9
- C-C: CCSc1oc(SCC(=O)O)c(OC)c1O[CH]N + methyl radical, [CH3] | 90.1
- C-C: [CH2]Sc1oc(SCC)c(OC(C)N)c1OC + O=[C]O | 86.0
- C-H: CCSc1oc(S[CH]C(=O)O)c(OC)c1OC(C)N + hydrogen atom, [H] | 86.0
- C-C: methyl radical, [CH3] + [CH2]Sc1oc(SCC(=O)O)c(OC)c1OC(C)N | 85.5
- C-O: CCSc1oc(SCC(=O)O)c(OC)c1[O] + C[CH]N | 56.3
- C-S: ethyl radical, [CH2]C + COc1c(SCC(=O)O)oc([S])c1OC(C)N | 54.9
- C-O: CCSc1oc(SCC(=O)O)c([O])c1OC(C)N + methyl radical, [CH3] | 52.5
- C-S: CCSc1oc([S])c(OC)c1OC(C)N + [CH2]C(=O)O | 48.8

### C=CC1CC(=O)N(S)C1

- C-H: [CH]=CC1CC(=O)N(S)C1 + hydrogen atom, [H] | 111.5
- C-H: C=[C]C1CC(=O)N(S)C1 + hydrogen atom, [H] | 108.7
- C-C: vinyl radical, [CH]=C + O=C1C[CH]CN1S | 99.1
- C-H: C=CC1[CH]C(=O)N(S)C1 + hydrogen atom, [H] | 95.7
- C-H: C=CC1[CH]N(S)C(=O)C1 + hydrogen atom, [H] | 94.9
- C-H: C=C[C]1CC(=O)N(S)C1 + hydrogen atom, [H] | 83.4
- S-H: C=CC1CC(=O)N([S])C1 + hydrogen atom, [H] | 74.8
- N-S: C=CC1C[N]C(=O)C1 + sulfanyl radical, [SH] | 71.0

### NCCOC(=O)C(N)CN

- N-H: [NH]CCOC(=O)C(N)CN + hydrogen atom, [H] | 100.9
- N-H: [NH]C(CN)C(=O)OCCN + hydrogen atom, [H] | 100.6
- N-H: [NH]CC(N)C(=O)OCCN + hydrogen atom, [H] | 99.5
- C-O: NCC[O] + NCC(N)[C]=O | 98.6
- C-H: NC[CH]OC(=O)C(N)CN + hydrogen atom, [H] | 98.2
- C-H: N[CH]C(N)C(=O)OCCN + hydrogen atom, [H] | 91.6
- C-H: N[CH]COC(=O)C(N)CN + hydrogen atom, [H] | 89.0
- C-N: [CH2]C(N)C(=O)OCCN + amino radical, [NH2] | 87.5
- C-N: amino radical, [NH2] + [CH2]COC(=O)C(N)CN | 86.6
- C-C: NCCO[C]=O + N[CH]CN | 84.9
- C-C: [CH2]N + [CH2]OC(=O)C(N)CN | 82.8
- C-N: NC[CH]C(=O)OCCN + amino radical, [NH2] | 82.4
- C-H: NCCOC(=O)[C](N)CN + hydrogen atom, [H] | 79.1
- C-C: N[CH]C(=O)OCCN + [CH2]N | 64.6

### O=C(CO)CC(F)F

- C-F: O=C(CO)C[CH]F + fluorine atom, [F] | 121.0
- O-H: [O]CC(=O)CC(F)F + hydrogen atom, [H] | 108.0
- C-H: O=C(CO)C[C](F)F + hydrogen atom, [H] | 102.5
- C-H: O=C([CH]C(F)F)CO + hydrogen atom, [H] | 96.4
- C-O: [CH2]C(=O)CC(F)F + hydroxyl radical, [OH] | 89.4
- C-C: [CH2]C(=O)CO + F[CH]F | 88.1
- C-C: O=[C]CO + [CH2]C(F)F | 87.0
- C-C: O=[C]CC(F)F + [CH2]O | 83.5
- C-H: O=C([CH]O)CC(F)F + hydrogen atom, [H] | 79.9

### CC1CCC(Cc2ccccc2)CC1

- C-H: CC1CCC(Cc2cc[c]cc2)CC1 + hydrogen atom, [H] | 112.8
- C-H: CC1CCC(Cc2c[c]ccc2)CC1 + hydrogen atom, [H] | 112.4
- C-H: CC1CCC(Cc2[c]cccc2)CC1 + hydrogen atom, [H] | 112.4
- C-C: [CH2]C1CCC(C)CC1 + phenyl radical, [c]1ccccc1 | 103.3
- C-H: [CH2]C1CCC(Cc2ccccc2)CC1 + hydrogen atom, [H] | 101.7
- C-H: CC1C[CH]C(Cc2ccccc2)CC1 + hydrogen atom, [H] | 99.3
- C-H: CC1[CH]CC(Cc2ccccc2)CC1 + hydrogen atom, [H] | 99.2
- C-H: CC1CC[C](Cc2ccccc2)CC1 + hydrogen atom, [H] | 97.5
- C-H: C[C]1CCC(Cc2ccccc2)CC1 + hydrogen atom, [H] | 97.3
- C-C: methyl radical, [CH3] + [CH]1CCC(Cc2ccccc2)CC1 | 89.4
- C-H: CC1CCC([CH]c2ccccc2)CC1 + hydrogen atom, [H] | 88.4
- C-C: CC1CC[CH]CC1 + benzyl radical, [CH2]c1ccccc1 | 77.5

### O=S(=O)(CS)NCO

- O-H: [O]CNS(=O)(=O)CS + hydrogen atom, [H] | 106.7
- N-H: O=S(=O)(CS)[N]CO + hydrogen atom, [H] | 106.4
- C-H: O=S(=O)(CS)N[CH]O + hydrogen atom, [H] | 97.5
- C-O: [CH2]NS(=O)(=O)CS + hydroxyl radical, [OH] | 94.9
- C-H: O=S(=O)([CH]S)NCO + hydrogen atom, [H] | 94.5
- C-N: [NH]S(=O)(=O)CS + [CH2]O | 92.9
- S-H: O=S(=O)(C[S])NCO + hydrogen atom, [H] | 88.6
- N-S: O=[S](=O)CS + [NH]CO | 77.4
- C-S: [CH2]S(=O)(=O)NCO + sulfanyl radical, [SH] | 76.2
- C-S: O=[S](=O)NCO + [CH2]S | 69.6

### CC(CC(F)(F)F)c1ccccc1

- C-F: CC(C[C](F)F)c1ccccc1 + fluorine atom, [F] | 126.7
- C-H: CC(CC(F)(F)F)c1cc[c]cc1 + hydrogen atom, [H] | 113.0
- C-H: CC(CC(F)(F)F)c1c[c]ccc1 + hydrogen atom, [H] | 112.7
- C-H: CC(CC(F)(F)F)c1[c]cccc1 + hydrogen atom, [H] | 112.1
- C-H: [CH2]C(CC(F)(F)F)c1ccccc1 + hydrogen atom, [H] | 102.0
- C-H: CC([CH]C(F)(F)F)c1ccccc1 + hydrogen atom, [H] | 101.9
- C-C: [CH2]C(C)c1ccccc1 + F[C](F)F | 100.6
- C-C: C[CH]CC(F)(F)F + phenyl radical, [c]1ccccc1 | 100.1
- C-H: C[C](CC(F)(F)F)c1ccccc1 + hydrogen atom, [H] | 86.8
- C-C: C[CH]c1ccccc1 + [CH2]C(F)(F)F | 78.8
- C-C: methyl radical, [CH3] + FC(F)(F)C[CH]c1ccccc1 | 76.9

### CNC(=O)NCOC

- N-H: CNC(=O)[N]COC + hydrogen atom, [H] | 104.1
- N-H: C[N]C(=O)NCOC + hydrogen atom, [H] | 102.6
- C-H: [CH2]OCNC(=O)NC + hydrogen atom, [H] | 98.2
- C-H: CNC(=O)N[CH]OC + hydrogen atom, [H] | 96.0
- C-N: CN[C]=O + COC[NH] | 95.5
- C-N: C[NH] + COCN[C]=O | 94.7
- C-H: [CH2]NC(=O)NCOC + hydrogen atom, [H] | 94.1
- C-N: CNC([NH])=O + [CH2]OC | 91.7
- C-N: methyl radical, [CH3] + COCNC([NH])=O | 90.9
- C-O: CNC(=O)NC[O] + methyl radical, [CH3] | 84.9
- C-O: [CH2]NC(=O)NC + methoxy radical, C[O] | 83.9